Calculated reaction enthalpies from bond strengths (isolated molecules, 298.15 K, bond dissociation enthalpies in kJ/mol, ±2 kJ/mol)

C=Cc1nnc(C#N)o1 + [H][H] (hydrogen) -> N#Cc1nnco1 + C=C (ethylene)
Broken: C-C in C=Cc1nnc(C#N)o1 541, H-H in [H][H] (hydrogen) 435
Formed: C-H in N#Cc1nnco1 511, C-H in C=C (ethylene) 462
ΔH = 976 - 973 = 3 kJ/mol

C=Cc1nnc(F)[nH]1 + Br (hydrogen bromide) -> C=CBr + Fc1nnc[nH]1
Broken: C-C in C=Cc1nnc(F)[nH]1 521, Br-H in Br (hydrogen bromide) 365
Formed: C-Br in C=CBr 334, C-H in Fc1nnc[nH]1 496
ΔH = 886 - 830 = 56 kJ/mol

C=Cc1nnns1 + CCl (chloromethane) -> Cc1nnns1 + C=CCl (vinyl chloride)
Broken: C-C in C=Cc1nnns1 505, C-Cl in CCl (chloromethane) 350
Formed: C-C in Cc1nnns1 458, C-Cl in C=CCl (vinyl chloride) 396
ΔH = 855 - 854 = 1 kJ/mol